Calculated electron affinities of radicals (isolated molecules, 298.15 K, ±2 kJ/mol)

| radical | anion | electron affinity (kJ/mol) |
| --- | --- | --- |
| [CH2]C(=O)OCC=NCC1CC1 | [CH2-]C(=O)OCC=NCC1CC1 | 189 |
| [CH2]C(=O)OCC=NCCN | [CH2-]C(=O)OCC=NCCN | 204 |
| CC(=O)OCC=NCC[NH] | CC(=O)OCC=NCC[NH-] | 112 |
| [CH2]C(=O)OCC=NCCO | [CH2-]C(=O)OCC=NCCO | 220 |
| CC(=O)OCC=NCC[O] | CC(=O)OCC=NCC[O-] | 215 |
| [CH2]C(=O)OCC=NCCc1ccccc1 | [CH2-]C(=O)OCC=NCCc1ccccc1 | 198 |
| [CH2]C(=O)OCC=NCCl | [CH2-]C(=O)OCC=NCCl | 199 |
| [CH2]C(=O)OCC=NCN | [CH2-]C(=O)OCC=NCN | 198 |
| CC(=O)OCC=NC[NH] | CC(=O)OCC=NC[NH-] | 113 |
| [CH2]C(=O)OCC=NCOC(C)=O | [CH2-]C(=O)OCC=NCOC(C)=O | 200 |
| [CH2]C(=O)OCN=CCOC(C)=O | [CH2-]C(=O)OCN=CCOC(C)=O | 209 |
| [CH2]C(=O)OCC=NCS(C)(=O)=O | [CH2-]C(=O)OCC=NCS(C)(=O)=O | 226 |
| CC(=O)OCC=N[CH]S(C)(=O)=O | CC(=O)OCC=N[CH-]S(C)(=O)=O | 231 |
| [CH2]S(=O)(=O)CN=CCOC(C)=O | [CH2-]S(=O)(=O)CN=CCOC(C)=O | 236 |
| [CH2]C(=O)OCC=NC[N+](=O)[O-] | [CH2-]C(=O)OCC=NC[N+](=O)[O-] | 228 |
| [CH2]C(=O)OCC=NCc1ccccc1 | [CH2-]C(=O)OCC=NCc1ccccc1 | 200 |
| [CH2]C(=O)OCN=CCC(C)C | [CH2-]C(=O)OCN=CCC(C)C | 190 |
| [CH2]C(=O)OCN=CCC(F)(F)F | [CH2-]C(=O)OCN=CCC(F)(F)F | 217 |